**Computed geometry and vibrations of CC(=O)N[C@@H]1CC[C@@H](B(O)O)NC1, C7H15BN2O3 (isolated molecules, Å, at the energy minimum)**

28
C7H15BN2O3
C -3.378 -0.600 -2.895
C -2.001 -0.192 -2.433
O -1.276 0.520 -3.108
N -1.619 -0.666 -1.218
C -0.331 -0.339 -0.638
C 0.003 -1.324 0.470
C 1.324 -0.949 1.133
C 1.324 0.508 1.617
B 2.776 0.876 2.150
O 3.657 1.486 1.321
O 3.216 0.570 3.402
N 0.992 1.370 0.477
C -0.320 1.081 -0.089
H -3.872 -1.292 -2.216
H -3.985 0.297 -2.998
H -3.292 -1.057 -3.878
H -2.262 -1.227 -0.689
H 0.416 -0.398 -1.431
H -0.797 -1.297 1.219
H 0.047 -2.339 0.071
H 2.135 -1.079 0.412
H 1.525 -1.618 1.971
H 0.565 0.592 2.415
H 3.240 1.626 0.464
H 2.540 0.167 3.946
H 1.021 2.341 0.762
H -0.527 1.779 -0.898
H -1.123 1.163 0.661

Harmonic vibrations (cm^-1): 44, 52, 57, 75, 80, 127, 152, 214, 249, 266, 342, 349, 373, 379, 450, 464, 488, 520, 526, 578, 630, 658, 676, 706, 802, 813, 854, 907, 934, 957, 986, 1007, 1015, 1028, 1060, 1070, 1078, 1116, 1139, 1160, 1164, 1209, 1240, 1259, 1271, 1306, 1323, 1342, 1347, 1382, 1393, 1401, 1407, 1421, 1465, 1480, 1483, 1490, 1494, 1496, 1509, 1545, 1744, 2906, 2939, 3004, 3032, 3056, 3066, 3078, 3084, 3110, 3140, 3148, 3522, 3651, 3786, 3896
Zero-point energy: 150.1 kcal/mol
Entropy at 298.15 K (vibrations below 60 cm^-1 counted as 60): 491.5 J/(mol K)
Rotational constants (GHz): 2.319, 0.327, 0.304